Electron affinities of radicals (computed, isolated molecules, 298.15 K, from a machine-learned potential, ±0.5 kcal/mol)

| radical | anion | electron affinity (kcal/mol) |
| --- | --- | --- |
| C=C(C)C([O])=O | C=C(C)C(=O)[O-] | 79.0 |
| COC(=O)N(CCO)C[N]c1c(OC)cnc2ncoc12 | COC(=O)N(CCO)C[N-]c1c(OC)cnc2ncoc12 | 70.2 |
| NCCOC1=NC=N[N]1 | NCCOc1ncn[n-]1 | 70.5 |
| [O]CC1NCCCS1 | [O-]CC1NCCCS1 | 52.1 |
| C[N]c1cncs1 | C[N-]c1cncs1 | 38.6 |
| CO[C](N)C(=O)NCN(C)C | CO[C-](N)C(=O)NCN(C)C | 21.5 |
| COC([NH])C(=O)NCN(C)C | COC([NH-])C(=O)NCN(C)C | 41.2 |
| COC(N)C(=O)[N]CN(C)C | COC(N)C(=O)[N-]CN(C)C | 68.4 |